Computed effects of one substituent (gas phase, 298.15 K, machine-learned potential, ±2 kJ/mol)

**Bond dissociation enthalpy**

{"substituent": "nitro", "molecule": "O=[N+]([O-])c1ncc(F)cn1", "product": "O=[N+]([O-])c1n[c]c(F)cn1 + [H]", "bond_dissociation_enthalpy_kj_per_mol": 457.4}
{"substituent": "acetamido", "molecule": "CC(=O)Nc1ncc(F)cn1", "product": "CC(=O)Nc1n[c]c(F)cn1 + [H]", "bond_dissociation_enthalpy_kj_per_mol": 451.3}
{"substituent": "fluoro", "molecule": "Fc1cnc(F)nc1", "product": "Fc1[c]nc(F)nc1 + [H]", "bond_dissociation_enthalpy_kj_per_mol": 456.5}
{"substituent": "tert-butyl", "molecule": "CC(C)(C)c1ncc(F)cn1", "product": "CC(C)(C)c1n[c]c(F)cn1 + [H]", "bond_dissociation_enthalpy_kj_per_mol": 445.6}
{"substituent": "methoxy", "molecule": "COc1ncc(F)cn1", "product": "COc1n[c]c(F)cn1 + [H]", "bond_dissociation_enthalpy_kj_per_mol": 449.0}
{"substituent": "carboxy", "molecule": "O=C(O)c1ncc(F)cn1", "product": "O=C(O)c1n[c]c(F)cn1 + [H]", "bond_dissociation_enthalpy_kj_per_mol": 452.6}
{"substituent": "benzyl", "molecule": "Fc1cnc(Cc2ccccc2)nc1", "product": "Fc1[c]nc(Cc2ccccc2)nc1 + [H]", "bond_dissociation_enthalpy_kj_per_mol": 448.5}
{"substituent": "trifluoromethyl", "molecule": "Fc1cnc(C(F)(F)F)nc1", "product": "Fc1[c]nc(C(F)(F)F)nc1 + [H]", "bond_dissociation_enthalpy_kj_per_mol": 455.0}
{"substituent": "acetyl", "molecule": "CC(=O)c1ncc(F)cn1", "product": "CC(=O)c1n[c]c(F)cn1 + [H]", "bond_dissociation_enthalpy_kj_per_mol": 448.0}
{"substituent": "methoxycarbonyl", "molecule": "COC(=O)c1ncc(F)cn1", "product": "COC(=O)c1n[c]c(F)cn1 + [H]", "bond_dissociation_enthalpy_kj_per_mol": 449.5}
{"substituent": "hydroxy", "molecule": "Oc1ncc(F)cn1", "product": "Oc1n[c]c(F)cn1 + [H]", "bond_dissociation_enthalpy_kj_per_mol": 451.6}
{"substituent": "vinyl", "molecule": "C=Cc1ncc(F)cn1", "product": "C=Cc1n[c]c(F)cn1 + [H]", "bond_dissociation_enthalpy_kj_per_mol": 446.9}
{"substituent": "chloro", "molecule": "Fc1cnc(Cl)nc1", "product": "Fc1[c]nc(Cl)nc1 + [H]", "bond_dissociation_enthalpy_kj_per_mol": 453.8}
{"substituent": "phenyl", "molecule": "Fc1cnc(-c2ccccc2)nc1", "product": "Fc1[c]nc(-c2ccccc2)nc1 + [H]", "bond_dissociation_enthalpy_kj_per_mol": 446.8}
{"substituent": "hydroxymethyl", "molecule": "OCc1ncc(F)cn1", "product": "OCc1n[c]c(F)cn1 + [H]", "bond_dissociation_enthalpy_kj_per_mol": 450.7}
{"substituent": "ethyl", "molecule": "CCc1ncc(F)cn1", "product": "CCc1n[c]c(F)cn1 + [H]", "bond_dissociation_enthalpy_kj_per_mol": 447.4}
{"substituent": "aminomethyl", "molecule": "NCc1ncc(F)cn1", "product": "NCc1n[c]c(F)cn1 + [H]", "bond_dissociation_enthalpy_kj_per_mol": 447.7}
{"substituent": "carbamoyl", "molecule": "NC(=O)c1ncc(F)cn1", "product": "NC(=O)c1n[c]c(F)cn1 + [H]", "bond_dissociation_enthalpy_kj_per_mol": 449.2}
{"substituent": "methylsulfonyl", "molecule": "CS(=O)(=O)c1ncc(F)cn1", "product": "CS(=O)(=O)c1n[c]c(F)cn1 + [H]", "bond_dissociation_enthalpy_kj_per_mol": 455.2}
{"substituent": "formyl", "molecule": "O=Cc1ncc(F)cn1", "product": "O=Cc1n[c]c(F)cn1 + [H]", "bond_dissociation_enthalpy_kj_per_mol": 450.4}

{"substituent": "trifluoromethyl", "molecule": "O=C(OCO)C(O)C(F)(F)F", "product": "O=C(OCO)[C](O)C(F)(F)F + [H]", "bond_dissociation_enthalpy_kj_per_mol": 376.1}
{"substituent": "methylthio", "molecule": "CSC(O)C(=O)OCO", "product": "CS[C](O)C(=O)OCO + [H]", "bond_dissociation_enthalpy_kj_per_mol": 335.9}
{"substituent": "bromo", "molecule": "O=C(OCO)C(O)Br", "product": "O=C(OCO)[C](O)Br + [H]", "bond_dissociation_enthalpy_kj_per_mol": 376.3}
{"substituent": "acetamido", "molecule": "CC(=O)NC(O)C(=O)OCO", "product": "CC(=O)N[C](O)C(=O)OCO + [H]", "bond_dissociation_enthalpy_kj_per_mol": 355.8}
{"substituent": "mercapto", "molecule": "O=C(OCO)C(O)S", "product": "O=C(OCO)[C](O)S + [H]", "bond_dissociation_enthalpy_kj_per_mol": 356.0}
{"substituent": "fluoro", "molecule": "O=C(OCO)C(O)F", "product": "O=C(OCO)[C](O)F + [H]", "bond_dissociation_enthalpy_kj_per_mol": 379.4}
{"substituent": "formyl", "molecule": "O=CC(O)C(=O)OCO", "product": "O=C[C](O)C(=O)OCO + [H]", "bond_dissociation_enthalpy_kj_per_mol": 317.1}
{"substituent": "acetyl", "molecule": "CC(=O)C(O)C(=O)OCO", "product": "CC(=O)[C](O)C(=O)OCO + [H]", "bond_dissociation_enthalpy_kj_per_mol": 323.6}
{"substituent": "hydroxy", "molecule": "O=C(OCO)C(O)O", "product": "O=C(OCO)[C](O)O + [H]", "bond_dissociation_enthalpy_kj_per_mol": 345.4}
{"substituent": "amino", "molecule": "NC(O)C(=O)OCO", "product": "N[C](O)C(=O)OCO + [H]", "bond_dissociation_enthalpy_kj_per_mol": 320.7}
{"substituent": "ethyl", "molecule": "CCC(O)C(=O)OCO", "product": "CC[C](O)C(=O)OCO + [H]", "bond_dissociation_enthalpy_kj_per_mol": 344.8}
{"substituent": "methylsulfonyl", "molecule": "CS(=O)(=O)C(O)C(=O)OCO", "product": "CS(=O)(=O)[C](O)C(=O)OCO + [H]", "bond_dissociation_enthalpy_kj_per_mol": 379.0}
{"substituent": "methyl", "molecule": "CC(O)C(=O)OCO", "product": "C[C](O)C(=O)OCO + [H]", "bond_dissociation_enthalpy_kj_per_mol": 340.7}
{"substituent": "cyano", "molecule": "N#CC(O)C(=O)OCO", "product": "N#C[C](O)C(=O)OCO + [H]", "bond_dissociation_enthalpy_kj_per_mol": 339.4}
{"substituent": "methoxy", "molecule": "COC(O)C(=O)OCO", "product": "CO[C](O)C(=O)OCO + [H]", "bond_dissociation_enthalpy_kj_per_mol": 352.6}
{"substituent": "H", "molecule": "O=C(CO)OCO", "product": "O=C([CH]O)OCO + [H]", "bond_dissociation_enthalpy_kj_per_mol": 352.5}
{"substituent": "isopropyl", "molecule": "CC(C)C(O)C(=O)OCO", "product": "CC(C)[C](O)C(=O)OCO + [H]", "bond_dissociation_enthalpy_kj_per_mol": 353.2}
{"substituent": "acetoxy", "molecule": "CC(=O)OC(O)C(=O)OCO", "product": "CC(=O)O[C](O)C(=O)OCO + [H]", "bond_dissociation_enthalpy_kj_per_mol": 371.3}
{"substituent": "aminomethyl", "molecule": "NCC(O)C(=O)OCO", "product": "NC[C](O)C(=O)OCO + [H]", "bond_dissociation_enthalpy_kj_per_mol": 358.7}
{"substituent": "dimethylamino", "molecule": "CN(C)C(O)C(=O)OCO", "product": "CN(C)[C](O)C(=O)OCO + [H]", "bond_dissociation_enthalpy_kj_per_mol": 334.8}

**Hydration of the carbonyl group with O**

{"substituent": "cyclopropyl", "molecule": "O=C(CC1CC1)CC1CC1", "product": "OC(O)(CC1CC1)CC1CC1", "reaction_enthalpy_kj_per_mol": -32.5}
{"substituent": "cyano", "molecule": "N#CCC(=O)CC1CC1", "product": "N#CCC(O)(O)CC1CC1", "reaction_enthalpy_kj_per_mol": -35.6}
{"substituent": "acetamido", "molecule": "CC(=O)NCC(=O)CC1CC1", "product": "CC(=O)NCC(O)(O)CC1CC1", "reaction_enthalpy_kj_per_mol": -33.5}
{"substituent": "acetoxy", "molecule": "CC(=O)OCC(=O)CC1CC1", "product": "CC(=O)OCC(O)(O)CC1CC1", "reaction_enthalpy_kj_per_mol": -36.0}
{"substituent": "dimethylamino", "molecule": "CN(C)CC(=O)CC1CC1", "product": "CN(C)CC(O)(O)CC1CC1", "reaction_enthalpy_kj_per_mol": -34.0}
{"substituent": "ethynyl", "molecule": "C#CCC(=O)CC1CC1", "product": "C#CCC(O)(O)CC1CC1", "reaction_enthalpy_kj_per_mol": -33.7}
{"substituent": "tert-butyl", "molecule": "CC(C)(C)CC(=O)CC1CC1", "product": "CC(C)(C)CC(O)(O)CC1CC1", "reaction_enthalpy_kj_per_mol": -15.1}
{"substituent": "methyl", "molecule": "CCC(=O)CC1CC1", "product": "CCC(O)(O)CC1CC1", "reaction_enthalpy_kj_per_mol": -25.6}
{"substituent": "methylthio", "molecule": "CSCC(=O)CC1CC1", "product": "CSCC(O)(O)CC1CC1", "reaction_enthalpy_kj_per_mol": -30.0}
{"substituent": "chloro", "molecule": "O=C(CCl)CC1CC1", "product": "OC(O)(CCl)CC1CC1", "reaction_enthalpy_kj_per_mol": -37.8}
{"substituent": "aminomethyl", "molecule": "NCCC(=O)CC1CC1", "product": "NCCC(O)(O)CC1CC1", "reaction_enthalpy_kj_per_mol": -36.2}
{"substituent": "nitro", "molecule": "O=C(CC1CC1)C[N+](=O)[O-]", "product": "O=[N+]([O-])CC(O)(O)CC1CC1", "reaction_enthalpy_kj_per_mol": -43.0}
{"substituent": "trifluoromethyl", "molecule": "O=C(CC1CC1)CC(F)(F)F", "product": "OC(O)(CC1CC1)CC(F)(F)F", "reaction_enthalpy_kj_per_mol": -31.8}
{"substituent": "vinyl", "molecule": "C=CCC(=O)CC1CC1", "product": "C=CCC(O)(O)CC1CC1", "reaction_enthalpy_kj_per_mol": -34.5}
{"substituent": "H", "molecule": "(2-oxopropyl)cyclopropane, CC(=O)CC1CC1", "product": "CC(O)(O)CC1CC1", "reaction_enthalpy_kj_per_mol": -28.1}
{"substituent": "carboxy", "molecule": "O=C(O)CC(=O)CC1CC1", "product": "O=C(O)CC(O)(O)CC1CC1", "reaction_enthalpy_kj_per_mol": -40.7}
{"substituent": "isopropyl", "molecule": "CC(C)CC(=O)CC1CC1", "product": "CC(C)CC(O)(O)CC1CC1", "reaction_enthalpy_kj_per_mol": -18.9}
{"substituent": "bromo", "molecule": "O=C(CBr)CC1CC1", "product": "OC(O)(CBr)CC1CC1", "reaction_enthalpy_kj_per_mol": -36.3}
{"substituent": "methoxy", "molecule": "COCC(=O)CC1CC1", "product": "COCC(O)(O)CC1CC1", "reaction_enthalpy_kj_per_mol": -35.4}
{"substituent": "amino", "molecule": "NCC(=O)CC1CC1", "product": "NCC(O)(O)CC1CC1", "reaction_enthalpy_kj_per_mol": -40.6}